Computed vibrations (isolated molecules, harmonic):

**O[C@H]([C@H](CC[C@@H]1CCCN1)n1ncnn1)C(F)(F)F, C10H16F3N5O**

Vibrational wavenumbers, cm⁻¹: 19, 32, 41, 52, 57, 62, 83, 98, 139, 158, 195, 220, 227, 242, 259, 312, 317, 384, 429, 470, 507, 523, 527, 585, 626, 656, 658, 704, 709, 720, 783, 791, 815, 844, 866, 877, 899, 919, 928, 980, 998, 1012, 1025, 1036, 1043, 1059, 1079, 1107, 1135, 1142, 1158, 1170, 1176, 1183, 1212, 1222, 1225, 1247, 1250, 1270, 1287, 1302, 1309, 1317, 1322, 1326, 1339, 1342, 1354, 1370, 1387, 1396, 1414, 1423, 1426, 1465, 1470, 1487, 1494, 1495, 1502, 1506, 1522, 3001, 3018, 3034, 3047, 3051, 3068, 3072, 3082, 3094, 3104, 3110, 3119, 3125, 3296, 3478, 3706
Zero-point energy: 177.4 kcal/mol
Entropy at 298.15 K (vibrations below 60 cm^-1 counted as 60): 579.1 J/(mol K)
Rotational constants (GHz): 0.698, 0.189, 0.171

**O[C@H]([C@@H](CC[C@@H]1CCCN1)n1ncnn1)C(F)(F)F, C10H16F3N5O**

Vibrational wavenumbers, cm⁻¹: 23, 34, 41, 60, 71, 90, 102, 162, 181, 182, 219, 253, 264, 272, 308, 319, 333, 372, 420, 449, 529, 555, 575, 582, 627, 670, 696, 714, 726, 784, 787, 831, 837, 887, 897, 906, 919, 928, 939, 957, 982, 1001, 1016, 1022, 1043, 1049, 1091, 1096, 1121, 1135, 1158, 1172, 1183, 1191, 1208, 1214, 1228, 1233, 1252, 1268, 1287, 1307, 1318, 1318, 1333, 1345, 1352, 1367, 1373, 1381, 1388, 1389, 1401, 1421, 1437, 1447, 1491, 1494, 1499, 1505, 1511, 1526, 1555, 3027, 3038, 3048, 3053, 3055, 3073, 3078, 3103, 3111, 3114, 3119, 3122, 3124, 3212, 3294, 3549
Zero-point energy: 178.3 kcal/mol
Entropy at 298.15 K (vibrations below 60 cm^-1 counted as 60): 557.5 J/(mol K)
Rotational constants (GHz): 0.462, 0.299, 0.215

**C=C/C=C/C(=O)B(O)O, C5H7BO3**

Vibrational wavenumbers, cm⁻¹: 47, 94, 104, 160, 210, 222, 302, 372, 395, 406, 556, 567, 598, 647, 712, 726, 761, 902, 944, 967, 993, 1031, 1045, 1067, 1178, 1221, 1278, 1320, 1332, 1422, 1455, 1475, 1629, 1646, 1683, 3150, 3157, 3165, 3188, 3248, 3745, 3841
Zero-point energy: 75.7 kcal/mol
Entropy at 298.15 K (vibrations below 60 cm^-1 counted as 60): 401.4 J/(mol K)
Rotational constants (GHz): 3.217, 0.835, 0.663

**C=C/C=C\C(=O)B(O)O, C5H7BO3**

Vibrational wavenumbers, cm⁻¹: 32, 77, 117, 127, 200, 274, 306, 328, 418, 426, 515, 599, 627, 636, 702, 773, 841, 842, 944, 949, 1010, 1018, 1048, 1053, 1104, 1162, 1269, 1310, 1390, 1412, 1480, 1490, 1604, 1650, 1692, 3141, 3145, 3188, 3221, 3246, 3769, 3850
Zero-point energy: 75.7 kcal/mol
Entropy at 298.15 K (vibrations below 60 cm^-1 counted as 60): 401.9 J/(mol K)
Rotational constants (GHz): 4.477, 0.755, 0.646

**NCNC(=O)OCBr, C3H7BrN2O2**

Vibrational wavenumbers, cm⁻¹: 39, 58, 90, 110, 216, 293, 336, 384, 435, 458, 574, 639, 685, 787, 849, 864, 958, 997, 1032, 1138, 1152, 1233, 1284, 1293, 1337, 1406, 1419, 1473, 1492, 1544, 1671, 1809, 3092, 3134, 3147, 3223, 3516, 3605, 3657
Zero-point energy: 73.5 kcal/mol
Entropy at 298.15 K (vibrations below 60 cm^-1 counted as 60): 406.5 J/(mol K)
Rotational constants (GHz): 3.090, 0.596, 0.550

**CC(=O)NC[C@H](C)c1cncnc1N, C9H14N4O**

Vibrational wavenumbers, cm⁻¹: 52, 68, 71, 88, 116, 134, 188, 201, 225, 272, 310, 327, 342, 408, 435, 440, 456, 508, 550, 573, 597, 624, 639, 676, 690, 750, 815, 840, 882, 926, 954, 984, 1010, 1014, 1032, 1056, 1062, 1112, 1132, 1153, 1175, 1242, 1270, 1275, 1298, 1329, 1366, 1373, 1379, 1405, 1413, 1424, 1443, 1479, 1490, 1495, 1500, 1506, 1516, 1563, 1602, 1634, 1683, 1723, 3026, 3051, 3059, 3078, 3119, 3131, 3142, 3144, 3151, 3152, 3181, 3500, 3664, 3685
Zero-point energy: 147.8 kcal/mol
Entropy at 298.15 K (vibrations below 60 cm^-1 counted as 60): 488.3 J/(mol K)
Rotational constants (GHz): 1.728, 0.385, 0.346